**Bond dissociation enthalpies of CC(=O)OCCC(C)O, computed (isolated molecules, 298.15 K, from a machine-learned potential, ±0.02 eV)**

bond: radicals formed; bond dissociation enthalpy (eV)
C-C: CC(=O)OCC[CH]O + [CH3]; 3.848
C-C: [CH2]COC(C)=O + C[CH]O; 3.922
C-O: CC([O])=O + [CH2]CC(C)O; 3.970
C-C: [CH2]OC(C)=O + [CH2]C(C)O; 4.040
C-H: C[C](O)CCOC(C)=O + [H]; 4.096
C-C: [CH3] + CC(O)CCO[C]=O; 4.135
C-H: [CH2]C(=O)OCCC(C)O + [H]; 4.275
C-O: C[CH]CCOC(C)=O + [OH]; 4.286
C-H: CC(=O)O[CH]CC(C)O + [H]; 4.356
C-H: CC(=O)OC[CH]C(C)O + [H]; 4.402
C-O: C[C]=O + CC(O)CC[O]; 4.425
C-H: [CH2]C(O)CCOC(C)=O + [H]; 4.457
O-H: CC(=O)OCCC(C)[O] + [H]; 4.713